Reaction thermochemistry, calculated (isolated molecules, 298.15 K, machine-learned potential, ±0.6 kcal/mol)

reaction	type	reaction enthalpy (kcal/mol)	ΔG (kcal/mol)	log10 K
NCc1cccc(N)n1 + ClCl (chlorine) = NCc1cc(Cl)cc(N)n1 + Cl (hydrogen chloride)	chlorination of the aromatic ring	-29.1	-28.8	21.1
NCc1cccc(N)n1 + O[N+](=O)[O-] (nitric acid) = NCc1nc(N)ccc1[N+](=O)[O-] + O (water)	nitration of the aromatic ring with nitric acid	-28.2	-26.6	19.5
C=CC(O)NC(C)=O + O (water) = CC(=O)NC(O)C(C)O	addition of water to the C=C bond	-16.2	-4.6	3.4
C=CC(O)NC(C)=O + C=CC=C (1,3-butadiene) = CC(=O)NC(O)C1CC=CCC1	Diels-Alder reaction with 1,3-butadiene	-41.0	-26.2	19.2
NC(=O)C=CCC1CC1 + O (water) = NC(=O)C(O)CCC1CC1	addition of water to the C=C bond	-10.0	1.3	-1.0
O=C(O)N1CCOC(CO)C1 + CN (methylamine) = CNC(=O)N1CCOC(CO)C1 + O (water)	condensation of the acid with methylamine	-2.9	-2.0	1.4
O=C(O)N1CCOC(CO)C1 = O=CC1CN(C(=O)O)CCO1 + [H][H] (hydrogen)	loss of hydrogen from the alcohol	20.9	11.6	-8.5
COC(=O)c1cc(N)oc1SC + ClCl (chlorine) = COC(=O)c1c(SC)oc(N)c1Cl + Cl (hydrogen chloride)	chlorination of the aromatic ring	-25.1	-24.7	18.1
COC(=O)c1cc(N)oc1SC + O (water) = CO (methanol) + CSc1oc(N)cc1C(=O)O	hydrolysis of the C(=O)-O bond	5.0	3.7	-2.7
CC(C)(O)C#N = C=C(C)C#N + O (water)	loss of water	9.6	-1.7	1.3
CC(C)(O)C#N + ClCl (chlorine) = CC(O)(C#N)CCl + Cl (hydrogen chloride)	chlorination of a saturated carbon	-27.2	-26.5	19.4